Conformers of CS[C@@H](O)/C=C\OC(F)(F)F, calculated (isolated molecules, atoms numbered as in the SMILES, hydrogens last, ±0.4 kJ/mol)

conformer,shape,energy above the lowest (kJ/mol)
1,C1-S2-C3-O4 -66°; S2-C3-O4-H16 -49°; S2-C3-C5-C6 90°; C5-C6-O7-C8 177°; C6-O7-C8-F9 61°,0.0
2,C1-S2-C3-O4 62°; S2-C3-O4-H16 53°; S2-C3-C5-C6 112°; C5-C6-O7-C8 167°; C6-O7-C8-F9 -59°,1.0
3,C1-S2-C3-O4 62°; S2-C3-O4-H16 66°; S2-C3-C5-C6 -89°; C5-C6-O7-C8 -170°; C6-O7-C8-F9 59°,1.0
4,C1-S2-C3-O4 63°; S2-C3-O4-H16 -174°; S2-C3-C5-C6 116°; C5-C6-O7-C8 167°; C6-O7-C8-F9 -179°,7.4